## Geometry (calculated, isolated molecules, Å, at the energy minimum)

23
C7H15N
H -1.560 0.192 0.816
C 0.114 -1.040 1.469
H -0.656 2.978 0.538
H -0.305 -0.492 -2.703
H -0.581 0.872 2.102
C 0.095 -2.048 0.326
N 0.280 1.088 0.228
H 1.586 -1.082 -0.910
H 0.676 -2.355 -1.707
C 0.332 2.493 0.581
H -1.054 1.537 -1.352
H -0.387 -1.482 2.335
H 0.991 3.015 -0.112
C -0.370 -0.483 -1.614
C 0.589 -1.514 -1.017
C -0.136 0.954 -1.160
H -1.392 -0.785 -1.373
H 0.696 -2.912 0.618
H 0.732 2.610 1.586
H 1.147 -0.842 1.761
H 0.653 1.402 -1.769
C -0.525 0.311 1.168
H -0.926 -2.417 0.187

Structure: CN1CCCCCC1